Bond dissociation enthalpy by substituent, calculated (gas phase, 298.15 K, from a machine-learned potential, ±0.5 kcal/mol)

substituent,molecule,product,bond dissociation enthalpy (kcal/mol)
nitro,CS(=O)(=O)COC(=O)C(N)[N+](=O)[O-],CS(=O)(=O)CO[C]=O + N[CH][N+](=O)[O-],73.4
cyano,CS(=O)(=O)COC(=O)C(N)C#N,CS(=O)(=O)CO[C]=O + N#C[CH]N,74.1
carbamoyl,CS(=O)(=O)COC(=O)C(N)C(N)=O,CS(=O)(=O)CO[C]=O + N[CH]C(N)=O,78.1
methylthio,CSC(N)C(=O)OCS(C)(=O)=O,CS[CH]N + CS(=O)(=O)CO[C]=O,86.4
dimethylamino,CN(C)C(N)C(=O)OCS(C)(=O)=O,CN(C)[CH]N + CS(=O)(=O)CO[C]=O,86.9
aminomethyl,CS(=O)(=O)COC(=O)C(N)CN,CS(=O)(=O)CO[C]=O + N[CH]CN,87.4
cyclopropyl,CS(=O)(=O)COC(=O)C(N)C1CC1,CS(=O)(=O)CO[C]=O + N[CH]C1CC1,87.7
methoxy,COC(N)C(=O)OCS(C)(=O)=O,CO[CH]N + CS(=O)(=O)CO[C]=O,88.4

substituent,molecule,product,bond dissociation enthalpy (kcal/mol)
isopropyl,C#CCC(=N)OCC(C)C,C#CCC(=[N])OCC(C)C + [H],100.4
carbamoyl,C#CCC(=N)OCC(N)=O,C#CCC(=[N])OCC(N)=O + [H],100.7
H,C#CCC(=N)OC,C#CCC(=[N])OC + [H],101.0
4-nitrophenyl,C#CCC(=N)OCc1ccc([N+](=O)[O-])cc1,C#CCC(=[N])OCc1ccc([N+](=O)[O-])cc1 + [H],101.4
hydroxymethyl,C#CCC(=N)OCCO,C#CCC(=[N])OCCO + [H],102.0
nitro,C#CCC(=N)OC[N+](=O)[O-],C#CCC(=[N])OC[N+](=O)[O-] + [H],103.3